**Conformers, calculated (gas phase, atoms numbered as in the SMILES, hydrogens last, machine-learned potential, ±0.004 eV)**

O=[N+]([O-])[C@H]1C[C@H]2CCCC[C@H]21:

{"conformer": "1", "shape": "O1-N2-C4-C5 -170°", "delta_e_ev": 0.000}
{"conformer": "2", "shape": "O1-N2-C4-C5 -175°", "delta_e_ev": 0.107}

O=[N+]([O-])[C@H]1C[C@@H]2CCCC[C@H]21:

{"conformer": "1", "shape": "O1-N2-C4-C5 -2°; C5 on C6 equatorial; C4 on C11 equatorial", "delta_e_ev": 0.000}
{"conformer": "2", "shape": "O1-N2-C4-C5 -8°", "delta_e_ev": 0.166}

O=[N+]([O-])[C@H]1C[C@@H]2CCCC[C@@H]21:

{"conformer": "1", "shape": "O1-N2-C4-C5 -43°", "delta_e_ev": 0.000}
{"conformer": "2", "shape": "O1-N2-C4-C5 170°", "delta_e_ev": 0.074}
{"conformer": "3", "shape": "O1-N2-C4-C5 -46°", "delta_e_ev": 0.125}
{"conformer": "4", "shape": "O1-N2-C4-C5 -45°", "delta_e_ev": 0.135}
{"conformer": "5", "shape": "O1-N2-C4-C5 141°", "delta_e_ev": 0.154}